Geometry, calculated (isolated molecules, Å, at the energy minimum)

O[C@@H](c1nnc2c(n1)OCCCN2)c1ncno1, C9H10N6O3

Rotational constants (GHz): 0.894, 0.248, 0.223

28
O[C@@H](c1nnc2c(n1)OCCCN2)c1ncno1 C9H10N6O3
N -0.126 -0.884 0.486
N -1.457 1.519 0.554
H -1.759 2.596 -1.502
O 2.168 0.146 2.732
H -1.039 -1.743 -3.416
C -0.493 1.609 -2.855
H -0.412 -1.883 2.964
C -0.490 -0.316 -0.627
H 0.533 1.598 -2.480
H 0.149 0.163 -4.307
C -1.110 -0.812 -2.861
N 2.176 -2.003 3.232
H -2.122 -0.715 -2.472
O -0.200 -0.976 -1.756
H -0.912 0.674 3.663
C -1.132 0.967 -0.598
H 4.336 -2.064 3.319
C 1.457 -0.959 2.969
N -1.443 1.669 -1.744
C -0.467 -0.234 1.614
N -1.138 0.888 1.694
N 3.513 -0.219 2.862
C 3.445 -1.485 3.154
C -0.742 0.379 -3.719
C -0.040 -0.858 2.924
O -0.514 -0.131 4.023
H -0.614 2.516 -3.442
H -1.567 0.558 -4.411

O[C@@H](c1nncc2nc[nH]c12)[C@@H]1CCCS1, C10H12N4OS

Rotational constants (GHz): 0.717, 0.469, 0.362

28
O[C@@H](c1nncc2nc[nH]c12)[C@@H]1CCCS1 C10H12N4OS
H 1.681 -1.556 -0.747
H 0.156 1.507 -0.305
H 0.527 -0.324 3.089
H -2.770 -0.014 -3.242
N -2.879 -0.047 -1.200
H -0.075 -2.068 1.451
H 1.937 -1.718 -3.292
C 1.033 -1.422 -2.788
C -1.041 -0.788 0.056
S 2.132 -0.242 1.326
H 0.663 2.987 0.495
H -2.405 -0.770 1.844
N -2.280 -0.330 -0.027
H -1.017 1.498 1.851
N -0.058 -1.019 -3.390
C -0.319 -0.998 -1.122
C 0.696 1.899 0.556
C 0.068 1.394 1.852
O -1.652 -1.128 2.342
C -0.923 -0.742 -2.350
N 0.939 -1.446 -1.424
H 2.535 1.313 -0.474
C -0.558 -1.085 1.461
C 0.455 -0.074 2.032
C 2.138 1.404 0.535
H 2.792 2.055 1.112
H 0.458 1.967 2.693
C -2.232 -0.252 -2.335

O[C@@H](c1nncc2nc[nH]c12)[C@H]1CCCS1, C10H12N4OS

Rotational constants (GHz): 1.033, 0.298, 0.272

28
O[C@@H](c1nncc2nc[nH]c12)[C@H]1CCCS1 C10H12N4OS
H -0.146 2.481 0.130
N -1.713 0.396 -2.870
C -0.936 0.799 1.206
C -0.799 -0.229 -3.598
H -1.135 -2.157 2.928
H 0.489 -0.543 3.776
H 1.441 1.405 1.508
H 2.672 0.143 -0.889
H -1.939 1.113 0.926
C -1.314 -1.104 2.709
N 1.625 -0.972 -3.715
H -1.461 -1.186 0.531
C -0.855 -0.724 1.309
O 1.392 1.173 0.570
C 0.514 -0.377 -3.148
C 0.824 0.156 -1.900
N 2.150 -0.122 -1.706
C 2.565 -0.791 -2.821
C 0.043 1.405 0.196
H 3.583 -1.128 -2.927
C -0.171 0.805 -1.168
S -0.564 1.443 2.884
C -0.540 -0.205 3.661
H -2.383 -0.912 2.814
H -1.130 -0.613 -4.552
N -1.394 0.907 -1.666
H 0.182 -1.037 1.167
H -0.998 -0.126 4.643